## Reaction thermochemistry (computed, gas phase, 298.15 K, ±3 kJ/mol)

reaction,ΔH (kJ/mol),ΔG (kJ/mol)
CCCC(=O)B(O)O + NO (hydroxylamine) → CCCC(=NO)B(O)O + O (water),-75,-67
CCCC(=O)B(O)O + O (water) → CCCC(O)(O)B(O)O,-21,28
CCCC(=O)B(O)O + ClCl (chlorine) → CCC(Cl)C(=O)B(O)O + Cl (hydrogen chloride),-120,-116
CCCC(=O)B(O)O + [H][H] (hydrogen) → CCCC(O)B(O)O,-75,-37
CCCC(=O)B(O)O + CN (methylamine) → CCCC(=NC)B(O)O + O (water),-25,-19
CCCC(=O)B(O)O + ClCl (chlorine) → CC(Cl)CC(=O)B(O)O + Cl (hydrogen chloride),-130,-125
CCCC(=O)B(O)O + CO (methanol) → CCCC(O)(OC)B(O)O,-30,26
CCCC(=O)B(O)O + C (methane) → CC (ethane) + CCC(=O)B(O)O,12,9
OCCC1CCCOC1 → C=CC1CCCOC1 + O (water),33,-14
OCCC1CCCOC1 + C (methane) → CC1CCCOC1 + CCO (ethanol),8,-1
OCCC1CCCOC1 + ClCl (chlorine) → OCCC1CCCOC1Cl + Cl (hydrogen chloride),-141,-139
OCCC1CCCOC1 + C (methane) → CCC1CCCOC1 + CO (methanol),23,14
OCCC1CCCOC1 → O=CCC1CCCOC1 + [H][H] (hydrogen),68,33
OCCC1CCCOC1 + ClCl (chlorine) → OCCC1CCC(Cl)OC1 + Cl (hydrogen chloride),-142,-139
COCO[N+](=O)[O-] + O (water) → COCO + O[N+](=O)[O-] (nitric acid),14,9
COCO[N+](=O)[O-] + ClCl (chlorine) → COC(Cl)O[N+](=O)[O-] + Cl (hydrogen chloride),-119,-117
COCO[N+](=O)[O-] + ClCl (chlorine) → O=[N+]([O-])OCOCCl + Cl (hydrogen chloride),-128,-125
CCOC(=O)NCSC + ClCl (chlorine) → CSCNC(=O)OCCCl + Cl (hydrogen chloride),-115,-111
CCOC(=O)NCSC + O (water) → CCO (ethanol) + CSCNC(=O)O,18,11
CCOC(=O)NCSC + O (water) → CCOC(=O)O + CSCN,34,26
CCOC(=O)NCSC + C (methane) → CC (ethane) + COC(=O)NCSC,24,19
CCOC(=O)NCSC + OO (hydrogen peroxide) → CCOC(=O)NCS(C)=O + O (water),-219,-214
CCOC(=O)NCSC + ClCl (chlorine) → CSCNC(=O)OC(C)Cl + Cl (hydrogen chloride),-124,-122